Computed bonds broken and formed (isolated molecules, 298.15 K, bond dissociation enthalpies in kcal/mol, from a machine-learned potential, ±0.5 kcal/mol)

CN(C)C(N)C(=O)OCF + OO → O=C(O)OCF + CN(C)C(N)O
Broken: C-C in CN(C)C(N)C(=O)OCF 85.0, O-O in OO 50.1
Formed: C-O in O=C(O)OCF 111.9, C-O in CN(C)C(N)O 96.3
ΔH = 135.1 - 208.2 = -73.1 kcal/mol

CP(C)(=O)CCCCCl + [H][H] → CP(C)(C)=O + CCCCl
Broken: C-C in CP(C)(=O)CCCCCl 90.0, H-H in [H][H] 104.1
Formed: C-H in CP(C)(C)=O 103.0, C-H in CCCCl 101.9
ΔH = 194.1 - 204.9 = -10.8 kcal/mol